## Isomers of C12H15FN2O2 (calculated, gas phase, 298.15 K, ±3 kJ/mol)

| isomer | enthalpy above the lowest of these (kJ/mol) |
| --- | --- |
| CC(=O)CCNC(=O)[C@H](N)c1ccc(F)cc1 | 0 |
| CO/C(CNC(C)=O)=N/Cc1ccc(F)cc1 | 62 |